# Tautomeric equilibria (computed, gas phase, 298.15 K, ±0.011 to 0.03 eV)

tautomer A	tautomer B	ΔH (A to B) (eV)	ΔG (A to B) (eV)	B at equilibrium (%)
C=C(O)Oc1cc(O)no1	CC(=O)Oc1cc(O)no1	-1.125	-1.128	>99
CC(=O)Oc1cc(=O)[nH]o1	CC(=O)Oc1cc(O)no1	-0.198	-0.189	>99
C=C(O)Oc1cc(=O)[nH]o1	CC(=O)Oc1cc(O)no1	-1.249	-1.259	>99
C=C(O)C1C=Nc2cc(-c3ccccc3)ccc21	CC(=O)c1c[nH]c2cc(-c3ccccc3)ccc12	-1.151	-1.178	>99
CC(=O)C1C=Nc2cc(-c3ccccc3)ccc21	CC(=O)c1c[nH]c2cc(-c3ccccc3)ccc12	-0.657	-0.655	>99
C=C(O)c1c[nH]c2cc(-c3ccccc3)ccc12	CC(=O)c1c[nH]c2cc(-c3ccccc3)ccc12	-0.598	-0.622	>99
CC(O)=C1C=Nc2cc(-c3ccccc3)ccc21	CC(=O)c1c[nH]c2cc(-c3ccccc3)ccc12	-0.677	-0.686	>99
COCNC(O)=C[N+](=O)[O-]	COCNC(=O)C[N+](=O)[O-]	-0.361	-0.388	>99
COCN=C(O)C=[N+]([O-])O	COCNC(=O)C[N+](=O)[O-]	-0.865	-0.881	>99
COCNC(O)=C=[N+]([O-])O	COCNC(=O)C[N+](=O)[O-]	-2.407	-2.407	>99
COCNC(=O)C=[N+]([O-])O	COCNC(=O)C[N+](=O)[O-]	-0.253	-0.288	>99
N#CCc1cc[nH]n1	N#CCc1ccn[nH]1	0.079	0.079	4
OC=CC(O)c1ccc(Cl)cc1	O=CCC(O)c1ccc(Cl)cc1	-0.352	-0.363	>99
C#CC1=NC=c2c(OC)cc(=CC)nc2N1	C#Cc1ncc2c(OC)cc(CC)nc2n1	-0.684	-0.674	>99
C#CC1=Nc2nc(=CC)cc(OC)c2=CN1	C#Cc1ncc2c(OC)cc(CC)nc2n1	-0.962	-0.949	>99
CCN=C(O)c1cccc(C(C)(C)C)c1	CCNC(=O)c1cccc(C(C)(C)C)c1	-0.599	-0.598	>99
CN(CCN)C(O)=C[SiH3]	CN(CCN)C(=O)C[SiH3]	-0.880	-0.857	>99
O=C(CC=C(O)B(O)O)Oc1ccccc1	O=C(CCC(=O)B(O)O)Oc1ccccc1	-0.043	-0.057	90
O=C(CC=C(O)Oc1ccccc1)B(O)O	O=C(CCC(=O)B(O)O)Oc1ccccc1	-0.871	-0.896	>99
OB(O)C(O)=CC=C(O)Oc1ccccc1	O=C(CCC(=O)B(O)O)Oc1ccccc1	-0.955	-0.947	>99
C=C(O)CCc1cccc(N(C)C)c1	CC(=O)CCc1cccc(N(C)C)c1	-0.527	-0.545	>99
CC(O)=CCc1cccc(N(C)C)c1	CC(=O)CCc1cccc(N(C)C)c1	-0.473	-0.487	>99
CC(S)C=N	CC(=S)CN	0.197	0.176	<1
C=C(S)CN	CC(=S)CN	-0.028	-0.059	91
CC(S)=CN	CC(=S)CN	0.267	0.250	<1